## Reaction enthalpies from bond strengths, calculated (gas phase, 298.15 K, bond dissociation enthalpies in kJ/mol, ±2 kJ/mol)

isopropylcyclopentane, CC(C)C1CCCC1 + chlorine, ClCl → CC(Cl)C1CCCC1 + chloromethane, CCl: ΔH -97.6 kJ/mol
  broken: C-C in isopropylcyclopentane, CC(C)C1CCCC1 368.7, Cl-Cl in chlorine, ClCl 242.0
  formed: C-Cl in CC(Cl)C1CCCC1 358.6, C-Cl in chloromethane, CCl 349.7

COC1CCCCC1N + methane, C → ethane, CC + NC1CCCCC1O: ΔH -38.1 kJ/mol
  broken: C-O in COC1CCCCC1N 349.1, C-H in methane, C 438.0
  formed: C-C in ethane, CC 376.5, O-H in NC1CCCCC1O 448.7

COCC(C)SC + water, O → methanol, CO + CSC(C)CO: ΔH 17.0 kJ/mol
  broken: C-O in COCC(C)SC 349.4, O-H in water, O 496.4
  formed: C-O in methanol, CO 384.1, O-H in CSC(C)CO 444.7

CC(=O)CC1CCO1 + ammonia, N → NCC1CCO1 + acetaldehyde, CC=O: ΔH 61.7 kJ/mol
  broken: C-C in CC(=O)CC1CCO1 350.2, N-H in ammonia, N 448.6
  formed: C-N in NCC1CCO1 364.2, C-H in acetaldehyde, CC=O 372.9